Electron affinities of radicals, calculated (isolated molecules, 298.15 K, ±0.5 kcal/mol)

| radical | anion | electron affinity (kcal/mol) |
| --- | --- | --- |
| [CH2]C(=O)NCC#CCC | [CH2-]C(=O)NCC#CCC | 37.2 |
| CCC#CC[N]C(C)=O | CCC#CC[N-]C(C)=O | 65.0 |